# Calculated isomers (isolated molecules, 298.15 K, machine-learned potential, ±1.2 kJ/mol)

## C10H8F4O2

{"isomer": "Fc1ccc(CO/C=C/OC(F)(F)F)cc1", "relative_enthalpy_kj_per_mol": 0}
{"isomer": "Fc1ccc(CO/C=C\\OC(F)(F)F)cc1", "relative_enthalpy_kj_per_mol": 1}

## C12H20BN5O3

{"isomer": "CC(C)OB(O)[C@H]1CC[C@@H](NC(=O)Nc2cncnn2)C1", "relative_enthalpy_kj_per_mol": 0}
{"isomer": "CC(C)OB(O)[C@H]1CC[C@H](NC(=O)Nc2cncnn2)C1", "relative_enthalpy_kj_per_mol": 3}